Calculated enthalpies of homolysis (isolated molecules, 298.15 K, ±1.8 kJ/mol):

O=C1CCC([SiH3])N1:

bond: radicals formed | enthalpy of homolysis (kJ/mol)
C-Si: O=C1CC[CH]N1 + [SiH3] | 316.1
C-H: O=C1[CH]CC([SiH3])N1 + [H] | 399.8
C-H: O=C1C[CH]C([SiH3])N1 + [H] | 403.7
C-H: O=C1CC[C]([SiH3])N1 + [H] | 357.7
Si-H: O=C1CCC([SiH2])N1 + [H] | 386.9
N-H: O=C1CCC([SiH3])[N]1 + [H] | 430.8

O=C1CCCN1:

C-H: O=C1[CH]CCN1 + [H] | 399.4
C-H: O=C1C[CH]CN1 + [H] | 410.2
C-H: O=C1CC[CH]N1 + [H] | 389.0
N-H: O=C1CCC[N]1 + [H] | 451.9

C=CN1CCCCC1=O:

C-N: [CH]=C + O=C1CCCC[N]1 | 450.1
C-H: [CH]=CN1CCCCC1=O + [H] | 468.1
C-H: C=[C]N1CCCCC1=O + [H] | 468.4
C-H: C=CN1[CH]CCCC1=O + [H] | 388.7
C-H: C=CN1C[CH]CCC1=O + [H] | 415.7
C-H: C=CN1CC[CH]CC1=O + [H] | 416.0
C-H: C=CN1CCC[CH]C1=O + [H] | 389.5